Tautomeric equilibria (computed, gas phase, 298.15 K, ±0.03 eV)

tautomer A: tautomer B | ΔH (A to B) (eV) | ΔG (A to B) (eV)
C=C(O)OCNC(=O)C(C=CO)C(N)=O: CC(=O)OCNC(=O)C(CC=O)C(N)=O | -1.414 | -1.502
CC(=O)OCN=C(O)C(CC=O)C(N)=O: CC(=O)OCNC(=O)C(CC=O)C(N)=O | -0.419 | -0.454
C=C(O)OCN=C(O)C(CC=O)C(=N)O: CC(=O)OCNC(=O)C(CC=O)C(N)=O | -2.332 | -2.355
CC(=O)OCNC(=O)C(C=CO)C(=N)O: CC(=O)OCNC(=O)C(CC=O)C(N)=O | -0.970 | -0.958
CC(=O)OCNC(O)=C(CO)CN(C)C: CC(=O)OCNC(=O)C(CO)CN(C)C | -1.198 | -1.178
CC(=O)OCN=C(O)C(CO)CN(C)C: CC(=O)OCNC(=O)C(CO)CN(C)C | -0.762 | -0.803
C=C(O)OCN=C(O)C(CO)CN(C)C: CC(=O)OCNC(=O)C(CO)CN(C)C | -1.735 | -1.772
C=C(O)OCNC(=O)C(CO)CN(C)C: CC(=O)OCNC(=O)C(CO)CN(C)C | -1.196 | -1.214
CC(=O)OCN=C(O)C(S)CC(C)(C)C: CC(=O)OCNC(=O)C(S)CC(C)(C)C | -0.713 | -0.714
C=C(O)OCNC(O)C(=S)CC(C)(C)C: CC(=O)OCNC(=O)C(S)CC(C)(C)C | -2.247 | -2.266
C=C(O)OCN=C(O)C(S)CC(C)(C)C: CC(=O)OCNC(=O)C(S)CC(C)(C)C | -1.835 | -1.844
C=C(O)OCNC(=O)C(S)CC(C)(C)C: CC(=O)OCNC(=O)C(S)CC(C)(C)C | -1.230 | -1.227
CC(=O)OCNC(O)C(=S)CN(C)C: CC(=O)OCNC(=O)C(S)CN(C)C | -1.185 | -1.198
C=C(O)OCNC(O)C(=S)CN(C)C: CC(=O)OCNC(=O)C(S)CN(C)C | -2.317 | -2.399
C=C(O)OCNC(=O)C(S)CN(C)C: CC(=O)OCNC(=O)C(S)CN(C)C | -1.282 | -1.324
C=C(O)OCNC(O)C(S)=CN(C)C: CC(=O)OCNC(=O)C(S)CN(C)C | -2.420 | -2.426
CC(=C(O)NCC#N)c1ccccc1: CC(C(=O)NCC#N)c1ccccc1 | -0.959 | -0.946
CC(C(O)=NCC#N)c1ccccc1: CC(C(=O)NCC#N)c1ccccc1 | -0.567 | -0.570
CC(C)(C)C(CC(F)(F)F)=C(O)NCCO: CC(C)(C)C(CC(F)(F)F)C(=O)NCCO | -1.254 | -1.271
CC(C)(C)C(CC(F)(F)F)C(O)=NCCO: CC(C)(C)C(CC(F)(F)F)C(=O)NCCO | -0.568 | -0.577
CC(C)(C)C(C[N+](=O)[O-])=C(O)NC=CO: CC(C)(C)C(C[N+](=O)[O-])C(=O)NCC=O | -1.441 | -1.431
CC(C)(C)C(C=[N+]([O-])O)=C(O)NC=CO: CC(C)(C)C(C[N+](=O)[O-])C(=O)NCC=O | -1.656 | -1.702
CC(C)(C)C(C=[N+]([O-])O)C(=O)NCC=O: CC(C)(C)C(C[N+](=O)[O-])C(=O)NCC=O | -0.501 | -0.502
CC(C)(C)C(C[N+](=O)[O-])C(O)=NCC=O: CC(C)(C)C(C[N+](=O)[O-])C(=O)NCC=O | -0.674 | -0.692